Calculated geometry and vibrations (isolated molecules, Å, at the energy minimum)

O=C(O)c1cccc(/C=C/c2ccc(Cl)cc2)c1, C15H11ClO2

29
O=C(O)c1cccc(/C=C/c2ccc(Cl)cc2)c1
C 1.5500 -0.0249 1.3989
C -0.5496 -0.6088 0.1446
C 2.3649 -0.1740 2.5143
C -3.2068 -0.2744 -3.3575
C -2.3618 -0.4664 -2.2765
C -1.3661 0.4668 -1.9610
Cl -4.1202 1.1067 -5.4911
H -2.4783 -1.3601 -1.6801
C 0.3559 -0.7413 1.2878
H -1.3641 -1.3238 0.1209
H 0.5467 -2.4572 4.2234
H 1.8757 0.6515 0.6218
O 3.9744 1.3908 1.7035
O 4.3422 0.3972 3.6747
C -3.0604 0.8625 -4.1456
H -3.9724 -0.9972 -3.5971
C 2.0106 -1.0478 3.5437
H 0.3315 1.0580 -0.7704
H -0.4697 2.3216 -2.5587
C -0.4609 0.3196 -0.8210
H 2.6529 -1.1553 4.4041
C 3.6177 0.6203 2.5590
H -1.9723 2.6740 -4.4916
C -1.2378 1.5925 -2.7800
C 0.8323 -1.7731 3.4374
C -2.0769 1.7992 -3.8674
C 0.0182 -1.6225 2.3213
H -0.8993 -2.1920 2.2463
H 5.1236 0.9579 3.5961

Frequencies (harmonic, cm-1): 13, 33, 40, 55, 77, 125, 140, 165, 209, 243, 258, 321, 348, 380, 413, 423, 430, 458, 489, 523, 537, 602, 614, 640, 643, 695, 701, 721, 758, 766, 819, 834, 836, 860, 878, 937, 945, 947, 962, 980, 989, 1002, 1016, 1032, 1112, 1121, 1122, 1126, 1184, 1194, 1200, 1229, 1246, 1285, 1310, 1326, 1346, 1349, 1359, 1390, 1437, 1482, 1516, 1533, 1612, 1628, 1642, 1654, 1689, 1798, 3153, 3160, 3176, 3181, 3194, 3201, 3208, 3213, 3214, 3226, 3779
Zero-point energy: 577 kJ/mol
Entropy at 298.15 K (vibrations below 60 cm^-1 counted as 60): 530.9 J/(mol K)
Rotational constants (GHz): 1.164, 0.115, 0.105

NCNS(=O)(=O)CCc1ccccc1, C9H14N2O2S

28
NCNS(=O)(=O)CCc1ccccc1
H -1.7944 1.7340 1.3232
C 2.3422 0.2990 -1.1315
H -0.6455 0.1461 2.6446
C -1.4498 -1.2092 -0.3464
H 3.0126 -0.4785 -0.7722
H -1.1660 2.9352 -0.7539
H -0.6874 1.4139 -1.5168
H 1.0512 0.4966 -2.6985
H 0.8718 -0.9129 -1.8737
H 0.1455 -2.1652 3.0314
C -0.7998 1.9263 -0.5622
S 0.8412 2.1952 0.0883
C -1.7399 1.1830 0.3860
C -1.3218 -0.2387 0.6489
O 1.5022 3.0554 -0.8423
C -0.4133 -2.8547 1.0770
H -1.1075 -3.2477 -0.9179
C -0.9987 -2.5073 -0.1376
H 2.9409 1.1169 -1.5187
H 1.3038 0.1099 0.7179
C -0.7514 -0.6010 1.8687
H -0.0616 -3.8632 1.2407
N 1.6581 0.7962 0.0665
H -1.9081 -0.9455 -1.2922
C -0.2975 -1.9007 2.0817
O 0.6636 2.5562 1.4594
H -2.7341 1.1951 -0.0641
N 1.5436 -0.2347 -2.2064

Frequencies (harmonic, cm-1): 34, 50, 61, 75, 93, 169, 185, 237, 239, 310, 355, 377, 381, 414, 421, 469, 504, 518, 536, 559, 594, 628, 714, 717, 759, 774, 790, 838, 869, 905, 940, 951, 956, 994, 1010, 1018, 1031, 1051, 1058, 1098, 1122, 1156, 1175, 1182, 1200, 1223, 1235, 1238, 1317, 1340, 1362, 1378, 1388, 1401, 1414, 1449, 1461, 1484, 1493, 1495, 1534, 1631, 1652, 1666, 3051, 3067, 3090, 3113, 3129, 3159, 3162, 3179, 3188, 3197, 3209, 3515, 3566, 3611
Zero-point energy: 610 kJ/mol
Entropy at 298.15 K (vibrations below 60 cm^-1 counted as 60): 488.1 J/(mol K)
Rotational constants (GHz): 0.981, 0.495, 0.428

COCNC(=O)c1cccc(N)c1, C9H12N2O2

25
COCNC(=O)c1cccc(N)c1
N 0.2162 4.2480 0.6699
H -0.4459 4.9188 1.0214
C -1.6744 2.9361 -0.0920
H 0.0214 -4.6093 1.3263
C -0.3390 3.0208 0.3124
H -2.2913 3.8253 -0.0859
C 0.8262 -0.5291 -0.1064
C 0.5447 -3.7317 0.9601
H 1.5554 -3.7043 1.3731
O 0.5805 -3.8370 -0.4519
C -0.0897 0.6555 -0.1254
C -1.4254 0.5731 -0.5176
O 1.7930 -0.5823 0.6346
H 1.0249 4.1797 1.2645
H 1.3838 -3.0406 -2.0935
H -3.2502 1.6673 -0.7795
H 2.2158 -2.5819 -0.5778
C -2.2095 1.7210 -0.4928
C 0.4436 1.8679 0.2964
H 1.4773 1.8939 0.6147
C 1.2505 -2.7612 -1.0522
H -0.2668 -1.3987 -1.5979
N 0.5154 -1.5261 -0.9831
H -1.8696 -0.3716 -0.7976
H 0.0132 -2.8336 1.2802

Frequencies (harmonic, cm-1): 32, 38, 82, 111, 134, 173, 219, 227, 270, 298, 324, 384, 397, 414, 466, 498, 535, 564, 604, 630, 675, 698, 759, 798, 810, 893, 911, 922, 951, 984, 1013, 1050, 1092, 1112, 1138, 1153, 1171, 1185, 1191, 1231, 1268, 1321, 1344, 1353, 1354, 1428, 1481, 1492, 1500, 1501, 1514, 1528, 1557, 1637, 1655, 1672, 1739, 3019, 3067, 3085, 3137, 3149, 3175, 3187, 3191, 3204, 3570, 3661, 3674
Zero-point energy: 542 kJ/mol
Entropy at 298.15 K (vibrations below 60 cm^-1 counted as 60): 466.3 J/(mol K)
Rotational constants (GHz): 2.018, 0.377, 0.342

O=C(CCCl)C(=O)CCCl, C6H8Cl2O2

18
O=C(CCCl)C(=O)CCCl
C -0.9463 -1.6302 -0.5733
H 1.5989 2.9117 -1.0413
H 1.3205 1.2373 1.5176
H 0.0586 2.2112 0.8319
O -0.9605 -0.2695 1.4042
Cl -2.4637 -3.8406 -0.9346
H -1.5898 -2.9180 1.0380
C 1.9811 2.4869 -0.1193
C -0.5244 -0.4775 0.2946
H -1.3273 -1.2348 -1.5165
O 0.9617 0.2689 -1.4056
Cl 2.4537 3.8455 0.9346
C -1.9786 -2.4881 0.1212
H 2.8811 1.9236 -0.3423
H -2.8750 -1.9236 0.3551
C 0.5254 0.4766 -0.2960
C 0.9451 1.6304 0.5714
H -0.0608 -2.2095 -0.8398

Frequencies (harmonic, cm-1): 23, 61, 65, 81, 91, 96, 148, 220, 272, 302, 356, 361, 541, 586, 653, 743, 745, 794, 826, 867, 945, 980, 1032, 1089, 1097, 1139, 1169, 1191, 1281, 1298, 1302, 1309, 1385, 1409, 1454, 1454, 1501, 1501, 1761, 1766, 3061, 3061, 3098, 3098, 3108, 3108, 3169, 3170
Zero-point energy: 352 kJ/mol
Entropy at 298.15 K (vibrations below 60 cm^-1 counted as 60): 456.0 J/(mol K)
Rotational constants (GHz): 4.083, 0.264, 0.249

CN(C)CC(C)(C)C#N, C7H14N2

23
CN(C)CC(C)(C)C#N
N 0.9149 -0.4304 -0.8952
H -0.4116 -2.0509 -0.6852
C -0.9338 0.4285 0.6086
C -1.7052 0.8118 -0.6541
H -2.7571 0.9692 -0.4206
H 2.5097 0.8536 -1.3192
H 1.0612 -0.1579 1.2054
C 2.3182 -0.2119 -1.2032
H 2.5654 -0.7101 -2.1385
H -2.1475 1.5893 1.9853
H -1.2907 1.7364 -1.0551
C -1.1046 1.5087 1.6849
N -1.9499 -1.7736 1.6261
H 1.1734 -2.3178 0.0564
C -1.4904 -0.8179 1.1630
H 2.9853 -0.6015 -0.4188
C 0.6517 -1.8577 -0.7965
H 0.9561 1.3004 0.2133
H -0.5098 1.2770 2.5673
C 0.5727 0.2835 0.3199
H -0.7808 2.4686 1.2847
H 0.9899 -2.3424 -1.7104
H -1.6168 0.0449 -1.4181

Frequencies (harmonic, cm-1): 54, 107, 162, 184, 196, 233, 260, 262, 269, 318, 355, 363, 397, 418, 481, 576, 616, 732, 869, 900, 954, 968, 1017, 1048, 1070, 1084, 1121, 1166, 1183, 1215, 1252, 1281, 1312, 1347, 1405, 1407, 1431, 1447, 1472, 1488, 1490, 1492, 1496, 1506, 1507, 1511, 1516, 1519, 2280, 2925, 2945, 2953, 3042, 3048, 3062, 3078, 3093, 3124, 3126, 3126, 3133, 3144, 3151
Zero-point energy: 536 kJ/mol
Entropy at 298.15 K (vibrations below 60 cm^-1 counted as 60): 417.6 J/(mol K)
Rotational constants (GHz): 2.292, 1.192, 0.977